Computed reaction energies (gas phase, 298.15 K, ±0.6 kcal/mol):

reaction: heat of reaction (kcal/mol) | Gibbs energy of reaction (kcal/mol)
CSCC(C)O → CC=CSC + O: 11.7 | -0.4
CC#N + CC1CCC1 → N#CCC1CCC1 + C: -2.8 | -1.6
C=CCc1noc([N+](=O)[O-])n1 + O → C=CCc1ncon1 + O[N+](=O)[O-]: 15.6 | 14.4
Cc1ncc(C)c(Cl)n1 + Cl → Cc1cnc(C)nc1 + ClCl: 32.2 | 31.0
CC(Br)NC(=S)NP(C)C → C=CNC(=S)NP(C)C + Br: 17.1 | 6.1
CSCCCCC#N → CSCC=CCC#N + [H][H]: 28.9 | 19.8